Tautomeric equilibria, calculated (gas phase, 298.15 K, machine-learned potential, ±1.5 kJ/mol)

tautomer A: tautomer B, ΔH (A to B) (kJ/mol), ΔG (A to B) (kJ/mol)
CCC(C)CC(=N)O: CCC(C)CC(N)=O, -47, -51
CCC(C)C=C(N)O: CCC(C)CC(N)=O, -97, -99
OC(O)=CCCCCS: O=C(O)CCCCCS, -103, -109
CCC1=CSCC1=O: CCc1cscc1O, 4, 6
ON=CCCl: O=NCCCl, 63, 62
CSc1c[nH]c(=N)[nH]1: CSc1c[nH]c(N)n1, -41, -40
CSc1cnc(N)[nH]1: CSc1c[nH]c(N)n1, -8, -9
N=C(O)C1OCOO1: NC(=O)C1OCOO1, -48, -50
N=C(O)c1ccon1: NC(=O)c1ccon1, -54, -56
NC1=NN=CC1: Nc1cc[nH]n1, -64, -64
Nc1ccn[nH]1: Nc1cc[nH]n1, -11, -9
N=C1CC=NN1: Nc1cc[nH]n1, -64, -63
N=c1cc[nH][nH]1: Nc1cc[nH]n1, -92, -94
N=C(O)c1cocn1: NC(=O)c1cocn1, -52, -54
N=C(S)NCN: NCNC(N)=S, -46, -44
NCN=C(N)S: NCNC(N)=S, -50, -50
Cc1ccnc(O)c1: Cc1cc[nH]c(=O)c1, 1, 2
COC1=CSCC1=O: COc1cscc1O, -12, -10